# Computed isomers (gas phase, 298.15 K)

## C7H9BO3 (±0.9 kJ/mol)

isomer                     ΔH relative to the lowest isomer listed (kJ/mol)
CC#C[C@@H](C=O)/C=C\B(O)O  0
CC#C[C@@H](C=O)/C=C/B(O)O  9

## C11H10N2O (±1 kJ/mol)

isomer                          ΔH relative to the lowest isomer listed (kJ/mol)
N#Cc1ccc(/C=C/[C@@H](N)C=O)cc1  0
N#Cc1ccc(/C=C\[C@@H](N)C=O)cc1  7

## C8H8O (±1.7 kJ/mol)

isomer                 ΔH relative to the lowest isomer listed (kJ/mol)
O/C=C\c1ccccc1         0
CC#CCC#CC(C)=O         286
C#CC[C@@H](C#CC)C=O    307
C#CC1=C[C@@H]1CC(C)=O  357

## C7H10N2O3 (±0.9 kJ/mol)

isomer               ΔH relative to the lowest isomer listed (kJ/mol)
COC/C=N/OC(=O)CCC#N  0
COC/C=N\OC(=O)CCC#N  0

## C12H9N (±2 kJ/mol)

isomer                           ΔH relative to the lowest isomer listed (kJ/mol)
N#Cc1ccc(C2C=CC=C2)cc1           0
C=CC=C=Cc1ccc(C#N)cc1            104
C#C/C=C\Cc1ccc(C#N)cc1           122
C#CC/C=C/c1ccc(C#N)cc1           124
C#C[C@@H]1C[C@@H]1c1ccc(C#N)cc1  158
C=C[C@@H]1C=C1c1ccc(C#N)cc1      187

## C11H15ClFN3S2 (±1.2 kJ/mol)

isomer                                     ΔH relative to the lowest isomer listed (kJ/mol)
NC[C@@]1(F)CC[C@H](CSc2ncccn2)S[C@H]1Cl    0
NC[C@@]1(F)CC[C@@H](CSc2ncccn2)S[C@H]1Cl   9
NC[C@@]1(F)CC[C@H](CSc2ncccn2)S[C@@H]1Cl   10
NC[C@@]1(F)CC[C@@H](CSc2ncccn2)S[C@@H]1Cl  12